Bonds broken and formed (computed, gas phase, 298.15 K, bond dissociation enthalpies in kJ/mol, machine-learned potential, ±3 kJ/mol)

C=CC(CN)NC(=O)c1ccccc1 + ammonia, N -> hydrazine, NN + C=CC(C)NC(=O)c1ccccc1: ΔH 119 kJ/mol
  broken: N-C in C=CC(CN)NC(=O)c1ccccc1 373, N-H in ammonia, N 449
  formed: N-N in hydrazine, NN 274, C-H in C=CC(C)NC(=O)c1ccccc1 429